# Computed reaction thermochemistry (isolated molecules, 298.15 K, ±0.8 kcal/mol)

reaction	reaction enthalpy (kcal/mol)
Nc1ccc(COC(=O)CC(O)Br)cc1 = Nc1ccc(COC(=O)C=CO)cc1 + hydrogen bromide, Br	8.6
Nc1ccc(COC(=O)CCO)cc1 = Nc1ccc(COC(=O)C=CO)cc1 + hydrogen, [H][H]	17.9
Nc1ccc(COC(=O)C(O)CO)cc1 = Nc1ccc(COC(=O)C=CO)cc1 + water, O	-1.0
Nc1ccc(CO)cc1 + O=C(O)C=CO = Nc1ccc(COC(=O)C=CO)cc1 + water, O	-4.6
C#Cc1cc(Cl)c(F)cn1 + hydrogen chloride, Cl = C#Cc1ccc(F)cn1 + chlorine, ClCl	26.2
C#Cc1cc([N+](=O)[O-])c(F)cn1 + water, O = C#Cc1ccc(F)cn1 + nitric acid, O[N+](=O)[O-]	20.4
C#Cc1ccc(F)c(Cl)n1 + hydrogen chloride, Cl = C#Cc1ccc(F)cn1 + chlorine, ClCl	28.3